# Computed vibrations of CN[C@H]1NCc2cc(COC)ccc2C[C@@H](Br)N1, C13H20BrN3O (isolated molecules, harmonic)

Vibrational wavenumbers, cm⁻¹: 10, 21, 38, 76, 96, 112, 132, 143, 173, 188, 213, 218, 229, 260, 285, 314, 334, 347, 398, 411, 435, 450, 461, 513, 534, 574, 609, 618, 646, 686, 710, 730, 773, 784, 816, 841, 865, 905, 910, 928, 951, 956, 969, 979, 1007, 1027, 1034, 1095, 1134, 1144, 1147, 1154, 1167, 1176, 1185, 1199, 1210, 1216, 1223, 1229, 1254, 1271, 1288, 1297, 1315, 1321, 1341, 1355, 1370, 1394, 1399, 1422, 1454, 1456, 1471, 1478, 1478, 1479, 1496, 1497, 1501, 1503, 1518, 1518, 1529, 1546, 1626, 1662, 2954, 2968, 2981, 2995, 2999, 3025, 3054, 3062, 3075, 3075, 3089, 3130, 3134, 3141, 3152, 3168, 3185, 3525, 3555, 3568
Zero-point energy: 855.7 kJ/mol
Entropy at 298.15 K (vibrations below 60 cm^-1 counted as 60): 568.7 J/(mol K)
Rotational constants (GHz): 0.366, 0.241, 0.179